**Computed reaction enthalpies from bond strengths (gas phase, 298.15 K, bond dissociation enthalpies in kJ/mol, ±2 kJ/mol)**

CCC(=O)CSC + N -> CSCC(=O)CN + C
Broken: C-C in CCC(=O)CSC 353.1, N-H in N 448.6
Formed: C-N in CSCC(=O)CN 336.4, C-H in C 438.0
ΔH = 801.7 - 774.4 = 27.3 kJ/mol

CN=C(C)Oc1ccccc1 + N -> Nc1ccccc1 + CN=C(C)O
Broken: C-O in CN=C(C)Oc1ccccc1 351.0, N-H in N 448.6
Formed: C-N in Nc1ccccc1 434.9, O-H in CN=C(C)O 393.0
ΔH = 799.6 - 827.9 = -28.3 kJ/mol

N#CCc1cc[nH]n1 + BrBr -> Br + N#CCc1cc(Br)[nH]n1
Broken: H-C in N#CCc1cc[nH]n1 501.8, Br-Br in BrBr 192.5
Formed: H-Br in Br 364.7, C-Br in N#CCc1cc(Br)[nH]n1 359.1
ΔH = 694.3 - 723.8 = -29.5 kJ/mol